Geometry, computed (gas phase, Å, at the energy minimum)

**NCOB(O)[C@@]1(C#C/C=N\OCOc2c[nH]cn2)CC[C@H](Cl)NC1, C13H19BClN5O4**

Rotational constants (GHz): 0.291, 0.148, 0.111

43
NCOB(O)[C@@]1(C#C/C=N\OCOc2c[nH]cn2)CC[C@H](Cl)NC1
N 1.043 -2.676 -0.606
H 2.156 1.502 -0.760
C -0.885 0.548 -0.720
H -4.176 -3.789 0.895
H -2.797 -3.156 -1.165
C 1.361 -2.733 0.783
O -2.917 -1.389 0.516
H -0.512 -2.746 1.756
C -4.241 -1.828 0.309
H -4.791 -1.532 1.201
O -1.978 -2.648 -1.302
C -0.575 -0.796 -0.240
H -2.296 3.465 -1.386
N -0.395 3.866 -1.829
H 3.982 2.367 2.932
C -1.091 1.678 -1.104
H 0.263 -1.505 -2.120
C 1.872 4.156 -1.783
H -5.199 -3.506 -0.345
H 1.529 -3.770 1.060
C 0.573 -1.386 -1.085
O 2.101 4.463 -0.441
C 2.562 2.083 0.044
C 2.573 3.430 0.305
O 0.835 3.223 -1.958
H 2.749 3.676 -2.221
N 3.148 3.707 1.506
H 1.617 5.093 -2.269
H 3.305 0.537 1.300
N 3.173 1.523 1.148
H 0.405 -3.419 -0.854
H 1.416 -0.692 -1.068
B -1.902 -1.673 -0.363
H 0.763 -2.016 2.725
H -0.892 -0.323 1.856
C 0.354 -2.075 1.717
H 0.736 0.006 1.278
H -4.666 -1.316 -0.555
Cl 2.999 -1.952 1.048
N -4.298 -3.259 0.042
C 3.494 2.532 1.988
C -1.305 3.039 -1.456
C -0.092 -0.706 1.225

**COCCC(OC)(OC)C(N)=O, C7H15NO4**

Rotational constants (GHz): 1.334, 0.686, 0.587

27
COCCC(OC)(OC)C(N)=O
N -1.456 1.625 -1.133
H 2.155 1.738 1.243
C 1.558 0.833 1.293
H 0.470 -1.649 1.086
C -1.744 0.566 -0.350
H 2.162 -2.454 -2.652
H -1.002 2.171 2.259
H 1.634 -0.839 -3.174
C 2.188 -1.388 -2.406
H 2.136 -0.005 0.907
H 3.219 -1.048 -2.397
C -1.697 1.338 2.373
C -0.244 -1.310 0.335
H -2.614 1.546 1.818
O -1.113 0.118 1.944
H -1.937 1.206 3.423
H -0.571 2.086 -1.037
O -2.794 -0.046 -0.391
H -2.149 1.942 -1.784
H -0.291 -1.043 -1.812
H 0.241 -2.638 -1.272
H 1.265 0.647 2.326
C 0.303 -1.566 -1.052
O 0.415 1.069 0.481
O 1.652 -1.150 -1.126
H -1.159 -1.886 0.465
C -0.627 0.135 0.632

**OCCc1nnc(CO)[nH]1, C5H9N3O2**

Rotational constants (GHz): 4.095, 0.651, 0.597

19
OCCc1nnc(CO)[nH]1
N -0.620 -0.793 -0.777
C -0.453 0.219 0.037
H -3.172 0.033 0.241
C 2.702 -1.478 0.475
O 3.676 -0.450 0.378
H 2.720 -1.800 1.515
N 0.528 -1.565 -0.738
H -1.101 2.223 -0.211
H -1.512 1.508 1.348
H -2.230 0.008 -1.835
C -1.442 1.308 0.276
H -3.515 1.741 -0.052
N 0.775 0.133 0.620
O -2.811 0.761 -1.663
C 1.344 -0.994 0.104
H 2.933 -2.337 -0.154
H 1.205 0.784 1.253
H 3.789 -0.234 -0.550
C -2.817 0.934 -0.266